Distorted molecules, calculated positions (Å) and forces (eV/Å, ±0.009). Atoms in the order of the SMILES, hydrogens last

## C=C/C=C\N[C@H](C=C)c1ccc(C)cc1

Energy above the relaxed shape: 0.473 eV

32
positions, forces
C -2.296 4.427 0.845 -0.357 0.900 1.001
C -1.797 3.449 0.125 2.554 -1.627 -1.461
C -0.304 3.275 -0.120 -2.385 -0.401 0.127
C 0.235 2.279 -0.850 -1.461 1.265 0.882
N -0.437 1.344 -1.563 -1.950 -1.473 -0.485
C 0.245 0.063 -1.793 -0.709 0.038 0.710
C -0.595 -0.761 -2.729 -0.633 0.562 -0.850
C -1.105 -1.973 -2.514 0.792 0.497 0.857
C 0.606 -0.680 -0.518 -0.963 -0.245 0.336
C -0.160 -0.594 0.650 -0.595 1.238 -0.331
C 0.169 -1.317 1.786 -1.148 0.737 -0.064
C 1.222 -2.176 1.775 0.945 -1.238 0.295
C 1.543 -2.979 2.990 2.570 -0.158 0.659
C 1.968 -2.328 0.615 0.191 0.145 -0.380
C 1.632 -1.604 -0.520 0.833 0.242 -0.287
H -1.671 5.144 1.378 -0.107 -0.156 -0.327
H -3.353 4.497 0.991 -0.407 0.131 0.101
H -2.440 2.693 -0.353 0.096 0.575 0.303
H 0.331 3.978 0.353 0.566 0.520 0.300
H 1.266 2.235 -0.928 1.897 -0.184 -0.219
H -1.457 1.230 -1.348 1.589 0.215 -0.271
H 1.148 0.330 -2.306 0.728 0.017 -0.337
H -0.881 -0.230 -3.658 0.367 -0.322 0.503
H -0.890 -2.474 -1.573 -0.137 -0.166 -0.283
H -1.691 -2.443 -3.265 -0.435 -0.378 -0.320
H -0.995 0.131 0.708 0.562 -0.532 -0.097
H -0.426 -1.204 2.686 0.049 0.030 -0.085
H 2.687 -3.188 3.066 -1.903 0.342 -0.232
H 1.066 -3.946 3.025 -0.291 -0.242 -0.141
H 1.294 -2.440 3.900 -0.156 0.012 0.052
H 2.849 -2.960 0.601 -0.167 -0.085 0.039
H 2.242 -1.660 -1.414 0.066 -0.258 0.008

Bond to hydrogen, length, relaxed length, force on H away from its neighbour:
C1–H16 1.090 1.081 -0.324
C1–H17 1.069 1.081 0.425
C2–H18 1.102 1.086 -0.582
C3–H19 1.059 1.081 0.819
C4–H20 1.035 1.084 1.914
N5–H21 1.049 1.007 -1.625
C6–H22 1.072 1.096 0.779
C7–H23 1.108 1.085 -0.671
C8–H24 1.088 1.080 -0.195
C8–H25 1.062 1.080 0.633
C10–H26 1.107 1.082 -0.777
C11–H27 1.085 1.082 -0.094
C13–H28 1.165 1.088 -1.944
C13–H29 1.079 1.091 0.341
C13–H30 1.087 1.089 0.085
C14–H31 1.084 1.082 -0.087
C15–H32 1.084 1.083 0.044

## C[S@](=O)[C@H]1CCC=C1CCl

Energy above the relaxed shape: 4.149 eV

21
positions, forces
C 1.877 1.922 1.041 0.106 0.015 0.142
S 0.808 0.539 1.455 0.637 0.347 0.179
O 1.674 -0.664 1.521 -0.032 -0.002 -0.005
C -0.079 0.461 -0.145 0.971 3.418 0.889
C 0.782 -0.183 -1.244 -0.642 -0.425 0.066
C 0.318 -1.651 -1.327 -0.436 0.396 0.506
C -1.009 -1.636 -0.629 -0.943 4.460 2.285
C -1.307 -0.140 0.200 7.324 -12.110 -9.949
C -2.422 -0.164 0.842 -5.901 1.942 5.357
Cl -3.282 1.284 0.203 -1.327 1.128 -0.017
H 2.458 1.679 0.154 -0.016 -0.007 0.011
H 1.268 2.811 0.883 -0.010 -0.011 0.004
H 2.538 2.067 1.891 0.044 0.033 -0.008
H -0.397 1.483 -0.360 0.896 0.672 -0.206
H 0.587 0.329 -2.184 -0.044 0.036 0.024
H 1.846 -0.114 -1.029 -0.068 0.099 0.147
H 0.235 -1.997 -2.358 -0.070 0.008 -0.009
H 1.011 -2.313 -0.808 0.049 -0.019 0.038
H -1.690 -2.477 -0.624 -0.210 0.076 0.172
H -2.145 0.090 1.863 -0.871 0.175 0.800
H -3.138 -0.978 0.849 0.544 -0.228 -0.423

Bond to hydrogen, length, relaxed length, force on H away from its neighbour:
C1–H11 1.088 1.088 -0.016
C1–H12 1.089 1.089 -0.004
C1–H13 1.086 1.086 0.025
C4–H14 1.092 1.092 0.409
C5–H15 1.088 1.088 0.004
C5–H16 1.088 1.088 -0.031
C6–H17 1.091 1.091 0.011
C6–H18 1.090 1.090 0.061
C7–H19 1.082 1.082 0.074
C9–H20 1.088 1.088 0.570
C9–H21 1.084 1.084 -0.191

## N#Cc1ccc(-c2ccc([N+](=O)[O-])cc2)cc1

Energy above the relaxed shape: 7.522 eV

25
positions, forces
N 2.239 -2.007 5.438 8.686 -5.755 16.963
C 1.781 -1.699 4.556 -8.231 4.697 -14.897
C 1.258 -1.326 3.334 1.338 3.007 -4.043
C -0.031 -1.633 2.839 5.770 4.616 -4.230
C -0.494 -1.180 1.628 0.356 -0.542 2.307
C 0.205 -0.328 0.877 -1.063 1.397 -5.892
C -0.143 0.238 -0.582 -7.050 -0.790 9.384
C -1.533 0.722 -0.612 2.127 -2.107 1.293
C -2.001 1.116 -1.802 0.177 0.036 -1.255
C -1.150 1.143 -2.897 4.766 -2.531 5.403
N -1.514 1.579 -4.055 -7.658 4.268 -7.774
O -0.902 1.691 -5.108 1.206 -0.792 1.550
O -2.953 2.044 -4.226 4.702 -1.839 1.741
C 0.237 0.691 -2.665 -2.778 3.570 -11.425
C 0.667 0.218 -1.570 6.319 -1.307 1.090
C 1.423 -0.062 1.177 10.901 2.707 4.700
C 2.149 -0.486 2.509 -7.590 -1.911 -2.646
H -0.579 -2.139 3.376 -5.516 -5.228 5.235
H -1.417 -1.414 1.308 -3.219 -1.134 -0.740
H -2.212 0.532 0.256 0.917 0.489 -0.846
H -2.994 1.283 -2.002 -2.165 0.783 -0.148
H 0.860 0.749 -3.727 -1.319 -0.167 3.110
H 1.739 0.029 -1.454 -0.519 -0.545 0.002
H 2.196 0.656 0.617 -2.281 -1.634 0.718
H 3.075 -0.191 2.828 2.123 0.712 0.400

Bond to hydrogen, length, relaxed length, force on H away from its neighbour:
C4–H18 0.919 1.079 9.226
C5–H19 1.005 1.081 3.458
C8–H20 1.118 1.081 -1.297
C9–H21 1.027 1.078 2.250
C14–H22 1.233 1.078 -3.354
C15–H23 1.095 1.081 -0.414
C16–H24 1.194 1.082 -2.795
C17–H25 1.023 1.081 2.252

## CC[C@@H]1C=C[C@H]([S@](C)=O)C=C1

Energy above the relaxed shape: 5.068 eV

25
positions, forces
C -0.380 2.358 0.558 2.998 0.895 -3.372
C -0.918 2.055 -0.922 4.705 -0.344 2.290
C -0.752 0.707 -1.502 1.147 -3.711 9.382
C -1.657 -0.342 -0.524 4.261 0.105 -2.695
C -1.198 -1.527 -0.056 2.498 5.192 -3.182
C 0.229 -1.902 -0.216 -1.822 -0.094 -1.060
S 0.796 -2.443 1.367 7.389 0.482 -0.182
C 1.201 -0.783 2.116 -6.804 -3.569 4.951
O 2.426 -2.898 1.008 -4.713 0.602 1.017
C 1.006 -0.900 -0.987 5.826 -5.890 2.789
C 0.661 0.163 -1.546 -4.220 3.795 -0.228
H -0.872 1.704 1.141 -1.712 -1.976 2.597
H 0.713 1.980 0.506 -1.473 1.101 0.596
H -0.491 3.440 0.918 0.246 -1.675 -0.838
H -0.324 2.635 -1.530 0.671 2.183 -1.590
H -1.858 2.293 -0.869 -5.290 1.661 -0.540
H -1.023 0.608 -2.404 -3.027 -0.204 -6.696
H -2.643 -0.085 -0.510 -2.629 0.567 0.471
H -1.867 -2.038 0.417 -3.498 -3.674 2.977
H 0.274 -2.839 -0.770 0.100 -0.271 -0.057
H 1.680 -0.151 1.538 2.939 2.483 -2.823
H 1.562 -0.999 3.224 -0.570 0.651 -2.629
H 0.027 -0.364 2.152 2.955 -0.632 0.406
H 2.135 -1.271 -1.006 -2.288 0.972 -0.141
H 1.271 0.826 -2.014 2.312 1.353 -1.442

Bond to hydrogen, length, relaxed length, force on H away from its neighbour:
C1–H12 1.005 1.091 3.631
C1–H13 1.158 1.089 -1.777
C1–H14 1.146 1.089 -1.869
C2–H15 1.029 1.091 2.557
C2–H16 0.971 1.091 5.498
C3–H17 0.947 1.098 7.265
C4–H18 1.019 1.084 2.693
C5–H19 0.966 1.084 5.826
C6–H20 1.089 1.095 0.266
C8–H21 0.981 1.087 4.697
C8–H22 1.185 1.086 -2.750
C8–H23 1.247 1.088 -2.983
C10–H24 1.189 1.082 -2.475
C11–H25 1.015 1.085 2.937

## CC(=O)N/C=C\CC1CCC1

Energy above the relaxed shape: 1.276 eV

26
positions, forces
C -1.390 2.360 -2.967 -0.990 -0.309 1.625
C -0.726 1.029 -3.056 3.131 -1.485 -4.146
O -0.159 0.618 -4.158 -2.413 1.573 3.687
N -0.552 0.314 -1.927 -2.557 1.342 3.244
C -0.057 -0.965 -1.860 1.476 0.424 -1.808
C 0.093 -1.700 -0.788 -1.642 0.208 2.088
C -0.556 -1.372 0.576 2.181 -0.401 -0.812
C 0.554 -1.021 1.583 1.300 -2.493 -0.906
C 1.339 0.318 1.519 0.902 -1.877 -3.119
C 1.361 0.318 2.983 0.915 2.404 3.206
C 0.173 -0.658 2.980 0.795 -0.358 1.878
H -2.134 2.445 -2.146 0.565 -0.345 -0.173
H -0.691 3.160 -2.807 0.487 0.213 -0.220
H -1.966 2.510 -3.833 -0.312 0.335 -1.322
H -1.048 0.655 -1.037 1.077 -0.558 -2.121
H 0.407 -1.215 -2.793 0.032 -0.380 -0.331
H 0.568 -2.649 -0.877 0.292 -0.464 -0.039
H -1.069 -2.268 0.863 -0.312 -0.514 0.520
H -1.303 -0.598 0.538 -0.215 0.516 -0.141
H 1.368 -1.887 1.595 -1.706 1.547 -0.061
H 0.669 1.042 1.115 -0.106 0.892 -0.464
H 2.284 0.164 0.921 -0.936 0.934 0.653
H 2.334 -0.099 3.388 -1.296 0.338 -0.268
H 1.180 1.385 3.458 0.483 -2.194 -0.629
H -0.736 -0.110 2.947 -0.952 0.524 0.219
H 0.152 -1.395 3.801 -0.202 0.132 -0.557

Bond to hydrogen, length, relaxed length, force on H away from its neighbour:
C1–H12 1.111 1.088 -0.532
C1–H13 1.074 1.089 0.443
C1–H14 1.051 1.086 1.308
N4–H15 1.074 1.002 -2.431
C5–H16 1.072 1.078 0.391
C6–H17 1.065 1.083 0.547
C7–H18 1.072 1.094 0.718
C7–H19 1.076 1.094 0.525
C8–H20 1.189 1.093 -2.296
C9–H21 1.066 1.092 0.848
C9–H22 1.129 1.087 -1.257
C10–H23 1.133 1.089 -1.333
C10–H24 1.182 1.088 -2.307
C11–H25 1.062 1.091 1.079
C11–H26 1.103 1.088 -0.499

## O=C(Br)CC(=O)CF

Energy above the relaxed shape: 0.574 eV

12
positions, forces
O 0.106 0.667 -1.912 0.039 -1.493 -1.129
C -0.037 1.311 -0.931 -0.848 -3.674 0.989
Br 0.239 3.005 -0.934 0.984 5.897 -0.085
C -0.488 0.812 0.415 -0.090 -0.683 0.125
C -0.625 -0.698 0.413 0.061 0.165 0.081
O -1.684 -1.249 0.580 -0.106 -0.113 -0.005
C 0.629 -1.512 0.179 -0.036 -0.036 -0.004
F 1.755 -0.719 0.288 0.023 0.006 0.012
H 0.242 1.137 1.157 -0.014 -0.052 0.006
H -1.450 1.262 0.651 -0.020 -0.046 0.024
H 0.682 -2.310 0.919 0.005 0.017 -0.006
H 0.592 -1.935 -0.823 0.001 0.013 -0.007

Bond to hydrogen, length, relaxed length, force on H away from its neighbour:
C4–H9 1.090 1.090 -0.021
C4–H10 1.088 1.088 0.004
C7–H11 1.090 1.090 -0.016
C7–H12 1.088 1.088 0.001